# Calculated reaction thermochemistry (isolated molecules, 298.15 K, ±2 kJ/mol)

reaction,ΔH (kJ/mol),Gibbs energy of reaction (kJ/mol)
CCc1cnc(O)cn1 + chlorine (ClCl) ⇌ CC(Cl)c1cnc(O)cn1 + hydrogen chloride (Cl),-121.2,-117.9
Nc1cc(C=O)on1 + water (O) ⇌ Nc1cc(C(O)O)on1,-22.3,24.2
OCc1ccc(O)o1 + chlorine (ClCl) ⇌ Oc1ccc(C(O)Cl)o1 + hydrogen chloride (Cl),-132.9,-129.3
CN(C)C1CCN(N)C1 + chlorine (ClCl) ⇌ CN(C)C1CC(Cl)N(N)C1 + hydrogen chloride (Cl),-153.3,-150.9
CBC1CC1 + hydrogen ([H][H]) ⇌ CBCCC,-132.1,-98.4
C=COC(=O)CC(N)=O + bromine (BrBr) ⇌ NC(=O)CC(=O)OC(Br)CBr,-103.7,-54.1
CSCCCCC(C)=O + methanol (CO) ⇌ COC(C)(O)CCCCSC,-29.2,27.0
C=CC=CC=CCF + water (O) ⇌ OCCC=CC=CCF,-20.0,25.8
CC(=O)OC(C)C + methane (C) ⇌ ethane (CC) + CC(C)OC=O,40.9,40.3
CC(CS)CCl + chlorine (ClCl) ⇌ CC(CS)C(Cl)Cl + hydrogen chloride (Cl),-112.7,-109.7
CPSC + chlorine (ClCl) ⇌ CSPCCl + hydrogen chloride (Cl),-107.3,-107.7